# Conformers, calculated (isolated molecules, atoms numbered as in the SMILES, hydrogens last, machine-learned potential, ±0.004 eV)

## C#Cc1cccc(CN)n1

| conformer | shape | energy above the lowest (eV) |
| --- | --- | --- |
| 1 | C6-C7-C8-N9 132°; C7-C8-N9-H17 52° | 0.000 |
| 2 | C6-C7-C8-N9 20°; C7-C8-N9-H17 -169° | 0.013 |
| 3 | C6-C7-C8-N9 59°; C7-C8-N9-H17 174° | 0.133 |

## C[C@@H]1CC[C@@H](c2ccncc2)C1

| conformer | shape | energy above the lowest (eV) |
| --- | --- | --- |
| 1 | C4-C5-C6-C7 69° | 0.000 |
| 2 | C4-C5-C6-C7 52° | 0.025 |
| 3 | C4-C5-C6-C7 -12° | 0.034 |

## CC[C@@H]1C[C@@H](/C=N\O)CN1

| conformer | shape | energy above the lowest (eV) |
| --- | --- | --- |
| 1 | C1-C2-C3-C4 -64°; C4-C5-C6-N7 -154°; C6-N7-O8-H21 178° | 0.000 |
| 2 | C1-C2-C3-C4 -176°; C4-C5-C6-N7 -155°; C6-N7-O8-H21 178° | 0.002 |
| 3 | C1-C2-C3-C4 -64°; C4-C5-C6-N7 -113°; C6-N7-O8-H21 -180° | 0.010 |
| 4 | C1-C2-C3-C4 178°; C4-C5-C6-N7 65°; C6-N7-O8-H21 -180° | 0.022 |
| 5 | C1-C2-C3-C4 -63°; C4-C5-C6-N7 54°; C6-N7-O8-H21 179° | 0.037 |

## CC[C@@H]1C[C@H](/C=N\O)CN1

| conformer | shape | energy above the lowest (eV) |
| --- | --- | --- |
| 1 | C1-C2-C3-C4 178°; C4-C5-C6-N7 79°; C6-N7-O8-H21 179° | 0.000 |
| 2 | C1-C2-C3-C4 -67°; C4-C5-C6-N7 79°; C6-N7-O8-H21 179° | 0.007 |
| 3 | C1-C2-C3-C4 -63°; C4-C5-C6-N7 -65°; C6-N7-O8-H21 180° | 0.034 |
| 4 | C1-C2-C3-C4 -177°; C4-C5-C6-N7 -66°; C6-N7-O8-H21 180° | 0.034 |
| 5 | C1-C2-C3-C4 -63°; C4-C5-C6-N7 109°; C6-N7-O8-H21 179° | 0.050 |

## Cc1ncc(CS[C@@H]2CCNC2)nc1Cl

| conformer | shape | energy above the lowest (eV) |
| --- | --- | --- |
| 1 | C4-C5-C6-S7 82°; C5-C6-S7-C8 61°; C6-S7-C8-C9 180° | 0.000 |
| 2 | C4-C5-C6-S7 -79°; C5-C6-S7-C8 -60°; C6-S7-C8-C9 -160° | 0.019 |
| 3 | C4-C5-C6-S7 78°; C5-C6-S7-C8 60°; C6-S7-C8-C9 -85° | 0.037 |
| 4 | C4-C5-C6-S7 75°; C5-C6-S7-C8 59°; C6-S7-C8-C9 178° | 0.038 |
| 5 | C4-C5-C6-S7 64°; C5-C6-S7-C8 72°; C6-S7-C8-C9 60°; hydrogen bond N11-H···N13 2.29 Å | 0.046 |

## C#CC/C(=C\C#N)C1CC1

| conformer | shape | energy above the lowest (eV) |
| --- | --- | --- |
| 1 | C2-C3-C4-C5 126°; C3-C4-C8-C9 -87° | 0.000 |
| 2 | C2-C3-C4-C5 125°; C3-C4-C8-C9 171° | 0.015 |